Computed positions (bohr), relaxed molecules. Atoms in the order of the SMILES, hydrogens last

19
C5H8F3NOS
N -0.208 -0.693 -5.661
C 0.015 1.491 -4.023
C -2.020 1.765 -1.946
C -1.777 -0.286 -0.024
S -3.317 -2.951 -0.043
O 0.013 0.329 1.662
C 0.604 -1.465 3.556
C 2.605 -0.268 5.198
F 1.779 1.838 6.302
F 4.676 0.311 3.889
F 3.261 -1.892 7.015
H -0.190 -2.311 -4.643
H -1.881 -0.664 -6.588
H 1.872 1.462 -3.132
H -0.064 3.185 -5.191
H -3.890 1.678 -2.792
H -1.772 3.582 -1.004
H 1.342 -3.200 2.731
H -1.048 -1.909 4.699

SMILES: NCCC(=S)OCC(F)(F)F

27
C9H17N
C -4.553 5.640 0.458
C -3.961 3.193 0.505
C -1.971 1.973 -1.092
C 0.098 0.652 0.446
C 1.706 2.586 1.849
N 3.356 1.334 3.684
C 1.752 -1.022 -1.228
C 0.454 -3.376 -2.159
C 2.003 -5.695 -2.677
C 0.284 -5.608 -0.411
H -3.580 6.936 -0.790
H -6.023 6.406 1.650
H -4.976 1.950 1.784
H -2.873 0.580 -2.319
H -1.106 3.388 -2.326
H -0.818 -0.559 1.857
H 0.476 4.013 2.701
H 2.909 3.559 0.479
H 4.585 2.588 4.438
H 2.310 0.663 5.138
H 3.419 -1.569 -0.143
H 2.420 0.098 -2.836
H -1.147 -3.100 -3.400
H 1.464 -6.891 -4.237
H 4.014 -5.567 -2.343
H -1.402 -6.755 -0.447
H 1.160 -5.412 1.424

SMILES: C=CC[C@H](CN)CC1CC1

19
C6H7NO5
N -4.751 2.224 0.498
C -2.810 1.273 0.816
C -0.315 0.055 1.250
O -0.266 -1.088 3.652
C 1.726 2.087 1.372
C 1.933 3.750 -0.924
O 1.056 3.322 -2.977
O 3.295 5.829 -0.406
C 0.187 -1.873 -0.849
C -1.658 -4.034 -0.790
O -2.985 -4.590 0.983
O -1.642 -5.344 -2.949
H -1.471 -2.463 3.594
H 3.542 1.159 1.670
H 1.380 3.259 3.027
H 3.386 6.789 -1.956
H 0.143 -0.974 -2.694
H 2.073 -2.663 -0.567
H -2.824 -6.721 -2.746

SMILES: N#CC(O)(CC(=O)O)CC(=O)O

20
C7H12O
C 5.506 -1.192 2.176
C 3.034 0.209 1.965
O 2.847 2.412 2.558
C 0.811 -1.279 0.956
C -1.457 0.331 0.338
C -1.336 2.087 -1.992
C -4.130 1.428 -2.523
C -3.791 -0.950 -0.862
H 5.218 -3.096 2.906
H 6.806 -0.153 3.376
H 6.325 -1.374 0.293
H 1.431 -2.342 -0.707
H 0.340 -2.706 2.383
H -2.013 1.423 1.992
H -0.099 1.287 -3.437
H -0.831 4.052 -1.681
H -4.700 1.156 -4.477
H -5.397 2.786 -1.638
H -3.231 -2.574 -2.003
H -5.334 -1.502 0.380

SMILES: CC(=O)CC1CCC1

32
C16H14O2
C -5.602 9.084 0.232
O -6.483 6.749 1.195
C -5.007 4.693 0.782
C -2.732 4.731 -0.537
C -1.372 2.498 -0.841
C -2.230 0.215 0.144
C -0.768 -2.140 -0.189
C -1.992 -4.442 -0.644
C -0.613 -6.650 -0.959
C 2.010 -6.596 -0.833
C 3.276 -4.323 -0.390
C 6.036 -4.343 -0.272
C 7.579 -2.348 0.029
C 10.314 -2.727 0.100
O 11.841 -1.038 0.353
C 1.861 -2.115 -0.061
C -4.527 0.218 1.460
C -5.898 2.420 1.782
H -3.783 9.591 1.059
H -7.008 10.480 0.764
H -5.432 9.027 -1.821
H -2.010 6.456 -1.349
H 0.370 2.543 -1.911
H -4.030 -4.486 -0.793
H -1.580 -8.411 -1.322
H 3.086 -8.315 -1.083
H 6.910 -6.189 -0.466
H 6.909 -0.428 0.228
H 10.939 -4.710 -0.099
H 2.812 -0.352 0.346
H -5.223 -1.519 2.282
H -7.657 2.430 2.819

SMILES: COc1ccc(-c2cccc(/C=C/C=O)c2)cc1

29
C13H13NO2
O 2.934 -1.807 3.301
C 0.528 -0.667 3.132
C -0.146 -0.201 0.383
O -0.097 -2.604 -0.802
C -0.466 -2.684 -3.355
C -0.954 -0.569 -4.838
C -1.305 -0.871 -7.432
C -1.180 -3.241 -8.540
C -0.696 -5.347 -7.031
C -0.341 -5.076 -4.453
C 0.550 1.798 4.543
C 2.783 3.075 5.063
C 2.651 5.391 6.297
N 0.499 6.488 7.022
C -1.635 5.237 6.516
C -1.709 2.915 5.298
H 2.943 -3.172 2.103
H -0.912 -1.906 3.954
H 1.260 1.055 -0.463
H -2.018 0.655 0.225
H -1.066 1.295 -4.016
H -1.679 0.777 -8.579
H -1.457 -3.456 -10.551
H -0.599 -7.205 -7.869
H 0.031 -6.689 -3.256
H 4.581 2.266 4.541
H 4.366 6.419 6.729
H -3.369 6.136 7.123
H -3.504 1.991 4.963

SMILES: O[C@H](COc1ccccc1)c1ccncc1